# Geometry, computed (gas phase, Å, at the energy minimum)

35
C11H15F3N2O3S
C -3.18 -0.12 -3.18
H -0.53 1.72 -1.40
H -1.03 -0.83 1.58
O -2.08 -0.44 -2.48
H 0.98 -0.36 2.90
H 1.53 -2.15 -0.22
C -0.79 -0.09 0.82
H 1.23 1.87 -1.20
C -1.11 -1.82 -0.79
N 1.03 -1.58 0.46
H 2.42 0.44 4.41
H -0.78 -2.38 -1.66
C 1.98 -0.62 1.03
F -3.95 -1.18 -3.43
C 2.29 1.32 2.54
C -2.31 -0.94 -1.15
S -2.37 0.41 0.07
C 0.43 1.34 -1.74
H 2.43 0.03 0.27
H -0.51 1.46 2.29
O 2.67 2.21 1.80
H 2.78 -1.18 1.50
C -0.03 -0.88 -0.25
F -3.95 0.77 -2.53
C 1.29 0.28 2.07
C 0.05 0.98 1.49
H 0.56 1.51 -2.80
H 0.37 1.75 0.79
H 3.41 1.83 4.16
N 2.73 1.18 3.81
C 0.59 -0.13 -1.47
O 1.28 -0.82 -2.20
H -1.39 -2.50 0.01
F -2.81 0.41 -4.33
H -3.25 -1.49 -1.14
SMILES: CC(=O)[C@]12C[C@H](OC(F)(F)F)S[C@@H]1C[C@H](C(N)=O)CN2

35
C11H15F3N2O3S
N 1.53 -0.77 -0.84
H 1.73 -2.72 3.49
H 3.32 2.58 -1.35
H -0.36 -0.21 2.49
H 1.17 1.15 1.18
H -0.56 0.27 -2.58
F -5.04 1.29 -0.97
H 1.76 -2.75 -0.26
H 1.76 -1.33 1.76
C 1.02 -1.96 -0.15
H -1.16 -0.82 1.05
S -0.93 2.05 0.52
N 0.92 -3.22 3.17
H 0.07 -2.33 -0.55
C -3.87 1.86 -1.18
C 0.65 0.40 -0.79
H -1.54 2.26 -1.79
O -0.71 -3.46 1.64
F -3.76 2.92 -0.38
H -1.19 -0.65 -1.20
C 0.26 -2.85 2.04
C -1.57 1.44 -1.08
C 0.30 0.73 0.67
C 2.65 2.08 -0.66
C -0.69 0.27 -1.50
H 0.58 -4.00 3.69
C -0.20 -0.48 1.44
C 0.80 -1.63 1.33
F -3.86 2.33 -2.44
H 2.29 2.81 0.07
C 1.47 1.54 -1.42
H 1.73 -1.00 -1.80
H 3.17 1.29 -0.12
O -2.92 0.95 -0.98
O 1.17 1.96 -2.52
SMILES: CC(=O)[C@]12C[C@@H](OC(F)(F)F)S[C@H]1C[C@@H](C(N)=O)CN2